Conformers of C=C(C)/C=C/S (calculated, isolated molecules, atoms numbered as in the SMILES, hydrogens last, machine-learned potential, ±0.1 kcal/mol):

conformer,shape,energy above the lowest (kcal/mol)
1,C1-C2-C4-C5 180°; C4-C5-S6-H14 0°,0.00
2,C1-C2-C4-C5 -180°; C4-C5-S6-H14 -179°,0.34
3,C1-C2-C4-C5 -36°; C4-C5-S6-H14 152°,2.97
4,C1-C2-C4-C5 -37°; C4-C5-S6-H14 -5°,3.02